# Deprotonation enthalpies (calculated, gas phase, 298.15 K, ±0.02 eV)

## ON=CC1CCCN1

ion formed: atom; deprotonation enthalpy (eV)
- [O-]N=CC1CCCN1: O; 15.639

## ON=CC1CCCNC1

- [O-]N=CC1CCCNC1: O; 15.717
- ON=CC1CCC[N-]C1: N; 16.677

## ON=CC1CCCO1

- [O-]N=CC1CCCO1: O; 15.620

## ON=CC1CCCOC1

- [O-]N=CC1CCCOC1: O; 15.600

## ON=CC1CCN1

- [O-]N=CC1CCN1: O; 15.628

## ON=CC1CCNCC1

- [O-]N=CC1CCNCC1: O; 15.765
- ON=CC1CC[N-]CC1: N; 16.728

## ON=CC1CCNCN1

- [O-]N=CC1CCNCN1: O; 15.474
- ON=CC1CCNC[N-]1: N; 16.400
- ON=CC1CC[N-]CN1: N; 16.570

## ON=CC1CCNO1

- [O-]N=CC1CCNO1: O; 15.320
- ON=CC1CC[N-]O1: N; 16.328